# Geometry (computed, gas phase, Å, at the energy minimum)

## Nc1ccc([C@@H]2N[C@H]2CCO)cc1, C10H14N2O

Rotational constants (GHz): 2.846, 0.319, 0.307

27
C10H14N2O
N 0.557 4.850 0.194
C 0.498 3.459 0.087
C -0.623 2.836 -0.467
C -0.706 1.453 -0.521
C 0.320 0.645 -0.027
C 0.266 -0.837 -0.079
N -0.310 -1.519 -1.258
C -1.017 -1.571 0.035
C -1.148 -2.920 0.698
C -0.014 -3.890 0.396
O 0.012 -4.290 -0.958
C 1.433 1.276 0.524
C 1.525 2.660 0.587
H 0.016 5.341 -0.499
H 1.491 5.219 0.255
H -1.434 3.440 -0.852
H -1.593 1.007 -0.957
H 1.159 -1.323 0.291
H -0.729 -0.827 -1.870
H -1.891 -0.936 0.124
H -2.082 -3.383 0.373
H -1.216 -2.771 1.779
H 0.948 -3.455 0.693
H -0.150 -4.794 0.987
H 0.042 -3.467 -1.466
H 2.247 0.673 0.908
H 2.400 3.123 1.024

## C=Cc1cccc(S)n1, C7H7NS

Rotational constants (GHz): 2.245, 1.075, 0.727

16
C7H7NS
C -2.123 1.641 -0.959
C -0.789 1.629 -0.911
C 0.001 0.552 -0.300
C 1.391 0.626 -0.289
C 2.116 -0.408 0.296
C 1.437 -1.477 0.849
C 0.038 -1.462 0.790
S -0.838 -2.819 1.496
N -0.666 -0.486 0.236
H -2.655 2.460 -1.420
H -2.693 0.827 -0.536
H -0.221 2.446 -1.337
H 1.889 1.478 -0.728
H 3.196 -0.377 0.319
H 1.957 -2.301 1.314
H -2.041 -2.328 1.182

## COc1ccc([C@@H]2C[N@@]2[Si](C)(C)C)cc1, C12H19NOSi

Rotational constants (GHz): 1.480, 0.209, 0.206

34
C12H19NOSi
C 5.239 -0.423 -2.705
O 4.085 0.379 -2.848
C 3.000 0.031 -2.102
C 1.871 0.838 -2.261
C 0.718 0.570 -1.546
C 0.662 -0.509 -0.659
C -0.583 -0.828 0.087
C -1.891 -0.983 -0.608
N -1.607 0.202 0.186
Si -2.420 0.598 1.669
C -4.015 1.433 1.202
C -2.788 -0.922 2.698
C -1.287 1.735 2.608
C 1.792 -1.298 -0.504
C 2.964 -1.041 -1.218
H 5.608 -0.406 -1.678
H 5.043 -1.455 -3.001
H 5.986 0.006 -3.365
H 1.926 1.672 -2.946
H -0.152 1.203 -1.653
H -0.433 -1.471 0.951
H -2.591 -1.716 -0.221
H -1.918 -0.831 -1.680
H -4.639 0.768 0.602
H -4.587 1.717 2.087
H -3.826 2.333 0.617
H -3.452 -1.613 2.178
H -1.879 -1.464 2.964
H -3.280 -0.635 3.629
H -1.069 2.630 2.025
H -0.339 1.243 2.829
H -1.732 2.045 3.554
H 1.770 -2.133 0.185
H 3.824 -1.676 -1.072

## CC(=O)CC(=O)NCBr, C5H8BrNO2

Rotational constants (GHz): 2.002, 0.520, 0.466

17
C5H8BrNO2
C 1.612 0.519 2.306
C 0.744 -0.174 1.297
O 1.022 -1.273 0.860
C -0.513 0.566 0.877
C -0.921 0.485 -0.585
O -1.422 1.438 -1.145
N -0.745 -0.729 -1.185
C -0.975 -0.871 -2.570
Br 0.586 -0.348 -3.664
H 2.044 1.410 1.847
H 2.402 -0.145 2.639
H 1.011 0.854 3.152
H -0.448 1.621 1.129
H -1.329 0.142 1.470
H -0.137 -1.380 -0.706
H -1.771 -0.212 -2.888
H -1.161 -1.904 -2.832

## CC/C=C(/O)CCO, C6H12O2

Rotational constants (GHz): 3.663, 1.044, 0.910

20
C6H12O2
C -1.344 -1.087 2.250
C -1.318 -1.399 0.755
C 0.074 -1.417 0.206
C 0.624 -0.540 -0.640
O 1.913 -0.751 -1.056
C -0.043 0.668 -1.228
C 0.684 1.965 -0.917
O 1.931 1.947 -1.620
H -0.727 -1.797 2.801
H -2.356 -1.137 2.650
H -0.948 -0.090 2.441
H -1.943 -0.682 0.222
H -1.776 -2.378 0.592
H 0.719 -2.224 0.536
H 2.247 0.076 -1.424
H -0.095 0.563 -2.315
H -1.062 0.751 -0.856
H 0.086 2.816 -1.249
H 0.856 2.050 0.158
H 2.478 2.668 -1.305

## CC/C=C(\O)CCO, C6H12O2

Rotational constants (GHz): 4.482, 0.925, 0.884

20
C6H12O2
C 2.963 0.684 0.564
C 2.153 0.319 -0.678
C 0.975 -0.543 -0.348
C -0.300 -0.196 -0.546
O -0.611 1.007 -1.120
C -1.464 -1.080 -0.210
C -2.466 -0.431 0.726
O -3.097 0.637 0.009
H 3.303 -0.211 1.085
H 2.356 1.262 1.260
H 3.840 1.276 0.304
H 2.801 -0.207 -1.383
H 1.808 1.223 -1.177
H 1.161 -1.516 0.088
H -1.550 1.170 -0.971
H -1.091 -1.994 0.250
H -1.992 -1.358 -1.126
H -1.959 -0.043 1.612
H -3.216 -1.160 1.039
H -3.613 1.162 0.621